Reaction energies, computed (gas phase, 298.15 K, ±2 kJ/mol):

reaction	ΔH (kJ/mol)	ΔG (kJ/mol)
NCOC(=O)NCS + chlorine, ClCl → NC(Cl)OC(=O)NCS + hydrogen chloride, Cl	-128	-124
NCOC(=O)NCS + water, O → NCOC(=O)O + NCS	31	25
NCOC(=O)NCS + chlorine, ClCl → NCOC(=O)NC(S)Cl + hydrogen chloride, Cl	-113	-111
NCOC(=O)NCS + water, O → NCO + O=C(O)NCS	15	10